# Calculated bonds broken and formed (gas phase, 298.15 K, bond dissociation enthalpies in kJ/mol, ±2 kJ/mol)

CC(=O)Oc1ccccc1CO + hydrogen bromide (Br) → CC(=O)Oc1ccccc1Br + methanol (CO): ΔH 48.3 kJ/mol
  broken: C-C in CC(=O)Oc1ccccc1CO 430.7, Br-H in hydrogen bromide (Br) 364.7
  formed: C-Br in CC(=O)Oc1ccccc1Br 345.5, C-H in methanol (CO) 401.6

O=C(O)c1cccc(F)n1 + hydrogen ([H][H]) → O=Cc1cccc(F)n1 + water (O): ΔH 17.6 kJ/mol
  broken: C-O in O=C(O)c1cccc(F)n1 470.4, H-H in hydrogen ([H][H]) 435.4
  formed: C-H in O=Cc1cccc(F)n1 391.8, O-H in water (O) 496.4

CC=NCCO + hydrogen ([H][H]) → methane (C) + C=NCCO: ΔH -27.6 kJ/mol
  broken: C-C in CC=NCCO 383.3, H-H in hydrogen ([H][H]) 435.4
  formed: C-H in methane (C) 438.0, C-H in C=NCCO 408.3